**Computed conformers (gas phase, atoms numbered as in the SMILES, hydrogens last, ±0.1 kcal/mol)**

C1C[C@@H]2CN[C@H]2CS1

conformer: shape | ΔE (kcal/mol)
1: C4 on C3 equatorial; N5 on C6 equatorial | 0.00
2: C4 on C3 equatorial; N5 on C6 equatorial | 3.11
3: differs in other angles | 6.32

19
C1C[C@@H]2CN[C@H]2CS1 conformer 1, 0.00 kcal/mol
C 2.05 -0.37 0.35
C 1.11 -0.80 -0.78
C -0.29 -0.65 -0.24
C -1.65 -0.70 -0.94
N -2.09 0.36 0.02
C -0.67 0.78 0.12
C -0.02 1.28 1.38
S 1.77 1.30 1.03
H 1.97 -1.09 1.17
H 3.08 -0.35 0.03
H 1.34 -1.82 -1.07
H 1.25 -0.15 -1.65
H -0.39 -1.25 0.67
H -1.59 -0.33 -1.97
H -2.23 -1.62 -0.91
H -2.71 1.06 -0.38
H -0.39 1.44 -0.70
H -0.25 0.63 2.23
H -0.28 2.30 1.64

19
C1C[C@@H]2CN[C@H]2CS1 conformer 2, 3.11 kcal/mol
C 1.61 0.46 1.25
C 1.10 -0.88 0.71
C -0.31 -0.63 0.23
C -1.27 -1.48 -0.61
N -1.72 -0.24 -1.34
C -0.41 0.36 -0.92
C -0.18 1.79 -0.53
S 1.54 1.86 0.08
H 2.66 0.41 1.52
H 1.04 0.73 2.14
H 1.15 -1.63 1.51
H 1.73 -1.22 -0.12
H -0.90 -0.21 1.06
H -0.76 -2.14 -1.31
H -2.06 -2.03 -0.10
H -2.45 0.19 -0.78
H 0.32 0.09 -1.70
H -0.87 2.11 0.25
H -0.22 2.49 -1.36

19
C1C[C@@H]2CN[C@H]2CS1 conformer 3, 6.32 kcal/mol
C -0.90 -1.83 -0.01
C -1.24 -0.60 0.86
C -0.14 0.43 0.66
C -0.26 1.95 0.44
N 0.79 1.88 -0.63
C 0.48 0.41 -0.73
C 1.52 -0.65 -0.93
S 0.88 -2.19 -0.15
H -1.31 -1.72 -1.01
H -1.32 -2.74 0.41
H -2.21 -0.20 0.54
H -1.33 -0.89 1.91
H 0.67 0.25 1.38
H -0.04 2.61 1.27
H -1.21 2.23 -0.01
H 1.70 1.96 -0.17
H -0.30 0.32 -1.49
H 2.44 -0.40 -0.39
H 1.76 -0.84 -1.97

CC(=O)Oc1ccc(C)s1

1: C1-C2-O4-C5 -179°; C2-O4-C5-C6 0° | 0.00
2: C1-C2-O4-C5 0°; C2-O4-C5-C6 90° | 2.98

18
CC(=O)Oc1ccc(C)s1 conformer 1, 0.00 kcal/mol
C 2.57 -2.59 1.36
C 2.11 -1.39 0.58
O 2.80 -0.69 -0.10
O 0.77 -1.22 0.76
C 0.10 -0.20 0.14
C 0.48 0.79 -0.71
C -0.64 1.61 -1.07
C -1.82 1.23 -0.51
C -3.17 1.84 -0.67
S -1.59 -0.16 0.50
H 2.35 -2.44 2.42
H 2.02 -3.47 1.03
H 3.63 -2.73 1.21
H 1.49 0.94 -1.05
H -0.56 2.46 -1.74
H -3.88 1.14 -1.11
H -3.57 2.19 0.28
H -3.09 2.70 -1.34

18
CC(=O)Oc1ccc(C)s1 conformer 2, 2.98 kcal/mol
C 0.87 -1.30 -2.22
C -0.22 -2.25 -1.83
O -0.48 -3.28 -2.39
O -1.00 -1.90 -0.75
C -0.75 -0.73 -0.08
C -1.29 0.49 -0.33
C -0.84 1.46 0.61
C 0.01 0.96 1.56
C 0.66 1.68 2.69
S 0.28 -0.73 1.31
H 0.46 -0.34 -2.50
H 1.55 -1.14 -1.39
H 1.41 -1.74 -3.06
H -1.97 0.68 -1.14
H -1.15 2.50 0.60
H 0.34 2.72 2.68
H 0.39 1.25 3.65
H 1.74 1.66 2.61